Bonds broken and formed, calculated (isolated molecules, 298.15 K, bond dissociation enthalpies in kJ/mol, ±3 kJ/mol)

CSc1cccc2ccc(-c3ccccc3)cc12 + ammonia (N) → CSN + c1ccc(-c2ccc3ccccc3c2)cc1: ΔH 56.3 kJ/mol
  broken: S-C in CSc1cccc2ccc(-c3ccccc3)cc12 361.9, N-H in ammonia (N) 448.6
  formed: S-N in CSN 280.9, C-H in c1ccc(-c2ccc3ccccc3c2)cc1 473.3

CSc1cccc2ccc(C(=O)O)cc12 + hydrogen ([H][H]) → CSc1cccc2ccc(C=O)cc12 + water (O): ΔH 15.0 kJ/mol
  broken: C-O in CSc1cccc2ccc(C(=O)O)cc12 457.8, H-H in hydrogen ([H][H]) 435.4
  formed: C-H in CSc1cccc2ccc(C=O)cc12 381.8, O-H in water (O) 496.4

CSc1cccc2ccc(C=O)cc12 + hydrogen chloride (Cl) → CSc1cccc2ccc(C=O)c(Cl)c12 + hydrogen ([H][H]): ΔH 110.4 kJ/mol
  broken: C-H in CSc1cccc2ccc(C=O)cc12 475.6, Cl-H in hydrogen chloride (Cl) 431.1
  formed: C-Cl in CSc1cccc2ccc(C=O)c(Cl)c12 360.9, H-H in hydrogen ([H][H]) 435.4